# Computed tautomeric equilibria (gas phase, 298.15 K, from a machine-learned potential, ±3 kJ/mol)

tautomer A	tautomer B	ΔH (A to B) (kJ/mol)	ΔG (A to B) (kJ/mol)	B at equilibrium (%)
N=C(O)c1cccc([N+](=O)[O-])c1[N+](=O)[O-]	NC(=O)c1cccc([N+](=O)[O-])c1[N+](=O)[O-]	-54	-54	>99